# Enthalpies of isomers, computed (gas phase, 298.15 K)

## C13H15NO2 (±0.3 kcal/mol)

| isomer | relative enthalpy (kcal/mol) |
| --- | --- |
| C=C[C@@H](N/C=C\CC(=O)O)c1ccccc1 | 0.0 |
| C=C[C@@H](N/C=C/CC(=O)O)c1ccccc1 | 0.7 |

## C14H18O2 (±0.3 kcal/mol)

| isomer | relative enthalpy (kcal/mol) |
| --- | --- |
| CC(=O)Oc1cccc(/C=C/CC(C)C)c1 | 0.0 |
| CC(=O)Oc1cccc(/C=C\CC(C)C)c1 | 0.9 |

## C9H14FN3O2SSi (±0.7 kcal/mol)

| isomer | relative enthalpy (kcal/mol) |
| --- | --- |
| C=Cc1nc(S(N)(=O)=O)c(F)nc1[Si](C)(C)C | 0.0 |
| C[Si](C)(C)C#Cn1nc(F)c(CS(C)(=O)=O)n1 | 47.7 |

## C2H7FO3SSi (±0.4 kcal/mol)

| isomer | relative enthalpy (kcal/mol) |
| --- | --- |
| CS(=O)(=O)CO[SiH2]F | 0.0 |
| CS(=O)(=O)[SiH2]OCF | 46.5 |

## C6H11F2NO2 (±0.2 kcal/mol)

| isomer | relative enthalpy (kcal/mol) |
| --- | --- |
| C[C@@H](O)O[C@@]1(C(F)F)C[C@H]1N | 0.9 |
| C[C@@H](O)O[C@]1(C(F)F)C[C@@H]1N | 0.0 |
| C[C@@H](O)O[C@@]1(C(F)F)C[C@@H]1N | 1.0 |
| C[C@@H](O)O[C@]1(C(F)F)C[C@H]1N | 1.1 |

## C8H16N2O (±0.2 kcal/mol)

| isomer | relative enthalpy (kcal/mol) |
| --- | --- |
| ON[C@@H]1NC[C@H]2CCCC[C@@H]21 | 0.7 |
| ON[C@@H]1NC[C@@H]2CCCC[C@@H]21 | 1.9 |
| ON[C@@H]1NC[C@@H]2CCCC[C@H]21 | 0.2 |
| ON[C@@H]1NC[C@H]2CCCC[C@H]21 | 0.0 |

## C14H26ClNO5 (±0.3 kcal/mol)

| isomer | relative enthalpy (kcal/mol) |
| --- | --- |
| CO[C@@]1(OC(C)(C)CC=O)N(CCO)[C@@H](C)C[C@]1(O)CCl | 0.0 |
| CO[C@@]1(OC(C)(C)CC=O)N(CCO)[C@H](C)C[C@]1(O)CCl | 0.2 |
| CO[C@@]1(OC(C)(C)CC=O)N(CCO)[C@H](C)C[C@@]1(O)CCl | 3.1 |
| CO[C@@]1(OC(C)(C)CC=O)N(CCO)[C@@H](C)C[C@@]1(O)CCl | 1.1 |

## C6H10O2 (±0.18 kcal/mol)

| isomer | relative enthalpy (kcal/mol) |
| --- | --- |
| C=C[C@@H]1CO[C@@H](O)C1 | 0.0 |
| C=C[C@@H]1CO[C@H](O)C1 | 0.4 |